# Computed acidities (isolated molecules, 298.15 K, from a machine-learned potential, ±0.5 kcal/mol)

## NC(=O)C(=O)CC(=O)O

ion formed	atom	deprotonation enthalpy (kcal/mol)
NC(=O)C(=O)[CH-]C(=O)O	C	320.8
NC(=O)C(=O)CC(=O)[O-]	O	327.0
[NH-]C(=O)C(=O)CC(=O)O	N	331.4

## NCC(=O)C(=O)F

ion formed	atom	deprotonation enthalpy (kcal/mol)
N[CH-]C(=O)C(=O)F	C	340.4
[NH-]CC(=O)C(=O)F	N	364.5

## NCC(=O)C(=O)[N+](=O)[O-]

ion formed	atom	deprotonation enthalpy (kcal/mol)
N[CH-]C(=O)C(=O)[N+](=O)[O-]	C	329.3

## O=C(CO)C(=O)C(F)F

ion formed	atom	deprotonation enthalpy (kcal/mol)
O=C([CH-]O)C(=O)C(F)F	C	332.2
O=C(CO)C(=O)[C-](F)F	C	341.3
O=C(C[O-])C(=O)C(F)F	O	345.3

## O=C(Cl)C(=O)CCl

ion formed	atom	deprotonation enthalpy (kcal/mol)
O=C(Cl)C(=O)[CH-]Cl	C	332.7

## O=C(O)CC(=O)C(=O)O

ion formed	atom	deprotonation enthalpy (kcal/mol)
O=C(O)CC(=O)C(=O)[O-]	O	321.4
O=C([O-])CC(=O)C(=O)O	O	327.6
O=C(O)[CH-]C(=O)C(=O)O	C	329.8

## O=C(S)C(=O)S

ion formed	atom	deprotonation enthalpy (kcal/mol)
O=C([S-])C(=O)S	S	322.7

## O=C(S)C(=O)[N+](=O)[O-]

ion formed	atom	deprotonation enthalpy (kcal/mol)
O=C([S-])C(=O)[N+](=O)[O-]	S	308.5